Electron affinities of radicals, calculated (isolated molecules, 298.15 K, machine-learned potential, ±0.4 kcal/mol)

radical	anion	electron affinity (kcal/mol)
[NH]CCCCc1ccccc1	[NH-]CCCCc1ccccc1	21.2
[NH]CCCF	[NH-]CCCF	22.0
[NH]CCCc1ccccc1	[NH-]CCCc1ccccc1	22.1
[NH]CCCc1cccs1	[NH-]CCCc1cccs1	22.5
[NH]CCCN	[NH-]CCCN	23.0
[NH]CCCCCl	[NH-]CCCCCl	24.5
[NH]CCCCN	[NH-]CCCCN	24.7
[NH]CCCO	[NH-]CCCO	28.0
[NH]CCCl	[NH-]CCCl	29.2
[NH]CCC[N+](=O)[O-]	[NH-]CCC[N+](=O)[O-]	30.2
[NH]CCCc1ccc([N+](=O)[O-])cc1	[NH-]CCCc1ccc([N+](=O)[O-])cc1	31.5
NCCCCC[O]	NCCCCC[O-]	44.4
NCCC[O]	NCCC[O-]	47.9